Computed isomers (isolated molecules, 298.15 K)

**C13H17N5O5 (±1.4 kJ/mol)**

isomer: relative enthalpy (kJ/mol)
CC(=O)c1cc(O[C@@H]2C[C@@H](/C=N\O)N[C@@H]2CN)c([N+](=O)[O-])cn1: 12.4
CC(=O)c1cc(O[C@@H]2C[C@H](/C=N/O)N[C@H]2CN)c([N+](=O)[O-])cn1: 9.2
CC(=O)c1cc(O[C@@H]2C[C@H](/C=N/O)N[C@@H]2CN)c([N+](=O)[O-])cn1: 8.8
CC(=O)c1cc(O[C@@H]2C[C@@H](/C=N/O)N[C@H]2CN)c([N+](=O)[O-])cn1: 0.0

**C7H11NO3 (±0.9 kJ/mol)**

O=C1N[C@@H](CCO)[C@H]1[C@H]1CO1: 3.9
O=C1N[C@@H](CCO)[C@@H]1[C@@H]1CO1: 1.3
O=C1N[C@@H](CCO)[C@H]1[C@@H]1CO1: 0.8
O=C1N[C@@H](CCO)[C@@H]1[C@H]1CO1: 0.0

**C7H13NO5S (±3 kJ/mol)**

CC(=O)ON1CCO[C@@H](S(C)(=O)=O)C1: 228.6
COC(=O)C/C(=N\CS(C)(=O)=O)OC: 100.4
COC(=O)N1CCO[C@@H](S(C)(=O)=O)C1: 77.2
COC(=O)CC(=O)N(C)CS(C)(=O)=O: 29.2
CC(=O)N[C@@H]1CO[C@H](OS(C)(=O)=O)C1: 8.3
CC(=O)N[C@@H](O)CC(=O)CS(C)(=O)=O: 0.0